**Geometry and vibrations, calculated (gas phase, Å, at the energy minimum)**

Cc1nncnc1Sc1cccc2ccc3c(c12)CNCC3, C17H16N4S

Harmonic vibrations (cm^-1): 23, 31, 37, 76, 99, 117, 148, 156, 178, 198, 212, 255, 264, 287, 310, 353, 378, 406, 413, 420, 447, 462, 486, 489, 512, 526, 549, 562, 579, 607, 635, 656, 698, 718, 768, 769, 785, 789, 832, 848, 865, 880, 922, 931, 948, 968, 976, 990, 996, 1003, 1020, 1030, 1044, 1060, 1089, 1099, 1122, 1150, 1166, 1178, 1191, 1202, 1207, 1227, 1238, 1251, 1255, 1258, 1313, 1319, 1356, 1356, 1363, 1395, 1397, 1414, 1424, 1432, 1464, 1472, 1480, 1482, 1487, 1488, 1494, 1514, 1544, 1554, 1566, 1606, 1643, 1661, 2940, 2945, 3032, 3038, 3073, 3096, 3101, 3105, 3155, 3169, 3178, 3189, 3192, 3204, 3210, 3537
Zero-point energy: 189.8 kcal/mol
Entropy at 298.15 K (vibrations below 60 cm^-1 counted as 60): 567.1 J/(mol K)
Rotational constants (GHz): 0.364, 0.240, 0.184

38
Cc1nncnc1Sc1cccc2ccc3c(c12)CNCC3
H -4.5366 -0.1467 0.0776
H 4.1499 -0.4161 -2.5391
C 0.6693 -0.9324 1.3047
C 0.2723 0.0008 3.4655
N 0.7949 1.5952 -1.3334
N 2.4657 3.2859 -1.1338
H 0.5389 -0.0905 4.5171
S 1.3955 -0.9969 -1.6553
C 1.2169 2.8593 -1.1751
H 5.1810 0.6465 -1.5569
H 0.4542 3.6173 -1.0663
H -3.6833 0.2801 2.3549
H -0.2711 -1.3735 -3.7091
H 0.9928 -1.8408 0.8028
C -2.5969 -0.6130 -0.7356
C -1.6425 -0.2071 1.8629
C -3.1301 -0.8383 -2.0260
C -0.7477 -0.6006 0.8856
H 0.7081 0.9374 3.0844
H 1.3439 -0.1235 0.9867
C -3.4844 -0.2502 0.3064
H 1.7210 -1.3491 2.9767
C 3.1199 1.0993 -1.4380
C -1.2305 0.0237 3.2955
C -1.1994 -0.7416 -0.4745
H -1.6736 -0.7571 3.9177
N 3.4384 2.3708 -1.2728
C 1.7568 0.7061 -1.4634
C -0.9339 -1.2007 -2.8731
H -2.7274 -1.3348 -4.0652
N 0.7567 -1.1605 2.7396
C -2.3211 -1.1570 -3.0803
C -0.3797 -0.9890 -1.6275
H 4.2044 -0.6276 -0.7954
C -3.0118 -0.0217 1.5611
C 4.2334 0.1175 -1.5917
H -4.2005 -0.7493 -2.1570
H -1.6435 0.9780 3.6303

CC(=O)OC/N=C/CC=O, C6H9NO3

Harmonic vibrations (cm^-1): 26, 46, 62, 80, 90, 134, 163, 253, 282, 338, 395, 484, 544, 616, 660, 718, 740, 856, 899, 933, 1005, 1037, 1073, 1080, 1093, 1115, 1164, 1237, 1271, 1310, 1334, 1396, 1408, 1419, 1438, 1448, 1481, 1488, 1504, 1731, 1780, 1803, 2941, 3031, 3040, 3063, 3068, 3095, 3139, 3144, 3183
Zero-point energy: 93.8 kcal/mol
Entropy at 298.15 K (vibrations below 60 cm^-1 counted as 60): 445.1 J/(mol K)
Rotational constants (GHz): 3.917, 0.527, 0.504

19
CC(=O)OC/N=C/CC=O
H -2.6672 -3.2958 2.0957
C 0.9377 1.5013 -1.4493
H 1.7455 0.8358 1.5764
H 2.4041 0.9090 -2.8699
C 0.9984 0.8258 0.7886
C -0.7854 -0.6194 0.8909
O -2.1488 -1.6329 3.0938
C -2.1456 -2.3232 2.1046
N 0.4591 -0.5097 0.6726
H -2.2156 -1.9521 0.0292
C -1.4567 -1.9497 0.8183
C 1.7750 1.7709 -2.6614
H -1.4098 0.2422 1.1377
O -0.2616 1.5828 -1.3908
O 1.7128 1.1561 -0.3988
H -0.7298 -2.7231 0.5658
H 0.2300 1.5803 0.9718
H 1.1290 1.9825 -3.5053
H 2.4288 2.6193 -2.4698

CC(=O)OC/N=C\CC=O, C6H9NO3

Harmonic vibrations (cm^-1): 30, 61, 72, 92, 105, 125, 184, 230, 322, 342, 409, 536, 575, 608, 666, 686, 734, 858, 903, 930, 1010, 1016, 1068, 1073, 1082, 1094, 1151, 1238, 1274, 1318, 1327, 1406, 1414, 1424, 1432, 1442, 1481, 1488, 1511, 1713, 1786, 1793, 2939, 3027, 3065, 3068, 3070, 3139, 3146, 3149, 3184
Zero-point energy: 94.1 kcal/mol
Entropy at 298.15 K (vibrations below 60 cm^-1 counted as 60): 439.6 J/(mol K)
Rotational constants (GHz): 2.953, 0.636, 0.575

19
CC(=O)OC/N=C\CC=O
H -1.1601 2.0159 -1.2460
C 0.7354 -0.2536 -1.3105
H -2.5242 -0.5357 -0.7380
H 0.8289 0.7785 -0.9741
H 1.0666 -0.3500 -2.3404
H 2.6555 -1.4590 2.5122
N -0.5884 -0.8170 -1.1992
H 3.4283 -1.9481 0.9755
H -2.7602 2.9785 0.4061
O 0.9609 0.0358 1.2873
O 1.6401 -1.0607 -0.5557
C 1.6157 -0.8360 0.7724
C -2.7904 1.9226 0.0859
C -1.4794 1.3781 -0.4168
H 1.9777 -2.7724 1.5309
H -0.7311 1.5123 0.3713
C -1.5455 -0.0723 -0.8141
C 2.4873 -1.8106 1.5008
O -3.8170 1.2936 0.1522